**Conformers, computed (isolated molecules, atoms numbered as in the SMILES, hydrogens last, ±0.1 kcal/mol)**

**CCN(C)/C=C/Br**

| conformer | shape | ΔE (kcal/mol) |
| --- | --- | --- |
| 1 | C1-C2-N3-C4 -66°; C2-N3-C5-C6 -149° | 0.00 |
| 2 | C1-C2-N3-C4 71°; C2-N3-C5-C6 -8° | 1.02 |
| 3 | C1-C2-N3-C4 -140°; C2-N3-C5-C6 -6° | 1.63 |

**CCN(C)/C=C\Br**

| conformer | shape | ΔE (kcal/mol) |
| --- | --- | --- |
| 1 | C1-C2-N3-C4 75°; C2-N3-C5-C6 -18° | 0.00 |
| 2 | C1-C2-N3-C4 71°; C2-N3-C5-C6 157° | 0.24 |
| 3 | C1-C2-N3-C4 -54°; C2-N3-C5-C6 -5° | 1.76 |

**CC(=O)NN1CCN=N1**

| conformer | shape | ΔE (kcal/mol) |
| --- | --- | --- |
| 1 | C1-C2-N4-N5 171°; C2-N4-N5-C6 67° | 0.00 |
| 2 | C1-C2-N4-N5 -14°; C2-N4-N5-C6 139° | 0.45 |
| 3 | C1-C2-N4-N5 14°; C2-N4-N5-C6 -87° | 2.54 |
| 4 | C1-C2-N4-N5 -172°; C2-N4-N5-C6 -117° | 2.85 |

**C=C[C@@H](C=O)CCCO**

| conformer | shape | ΔE (kcal/mol) |
| --- | --- | --- |
| 1 | C1-C2-C3-C4 106°; C2-C3-C4-O5 109°; C2-C3-C6-C7 158°; C3-C6-C7-C8 64°; C6-C7-C8-O9 61°; hydrogen bond O9-H···O5 1.99 Å | 0.00 |
| 2 | C1-C2-C3-C4 113°; C2-C3-C4-O5 135°; C2-C3-C6-C7 -42°; C3-C6-C7-C8 -63°; C6-C7-C8-O9 -61°; hydrogen bond O9-H···O5 1.98 Å | 0.65 |
| 3 | C1-C2-C3-C4 119°; C2-C3-C4-O5 161°; C2-C3-C6-C7 -52°; C3-C6-C7-C8 -62°; C6-C7-C8-O9 75° | 1.71 |
| 4 | C1-C2-C3-C4 104°; C2-C3-C4-O5 121°; C2-C3-C6-C7 60°; C3-C6-C7-C8 65°; C6-C7-C8-O9 -69° | 1.75 |
| 5 | C1-C2-C3-C4 109°; C2-C3-C4-O5 111°; C2-C3-C6-C7 172°; C3-C6-C7-C8 -177°; C6-C7-C8-O9 61° | 2.00 |

**N=CCC(N)=O**

| conformer | shape | ΔE (kcal/mol) |
| --- | --- | --- |
| 1 | N1-C2-C3-C4 -5°; C2-C3-C4-N5 11°; C3-C4-N5-H11 -8°; hydrogen bond N5-H···N1 1.96 Å | 0.00 |
| 2 | N1-C2-C3-C4 129°; C2-C3-C4-N5 -130°; C3-C4-N5-H11 10° | 1.68 |
| 3 | N1-C2-C3-C4 108°; C2-C3-C4-N5 -32°; C3-C4-N5-H11 4° | 3.30 |
| 4 | N1-C2-C3-C4 132°; C2-C3-C4-N5 -123°; C3-C4-N5-H11 178° | 3.57 |
| 5 | N1-C2-C3-C4 0°; C2-C3-C4-N5 179°; C3-C4-N5-H11 -4°; hydrogen bond N1-H···O6 2.02 Å | 4.01 |

**N#CCc1ncccc1C1CC1**

| conformer | shape | ΔE (kcal/mol) |
| --- | --- | --- |
| 1 | C2-C3-C4-N5 -115°; C8-C9-C10-C11 -104° | 0.00 |
| 2 | C2-C3-C4-N5 -6°; C8-C9-C10-C11 31° | 2.12 |